Geometry (calculated, gas phase, Å, at the energy minimum)

26
C12H11NO2
C -1.7546 0.1691 0.6914
C -3.1439 3.7218 0.5540
H 4.9775 -1.3379 0.2258
N 2.1247 -1.2172 -0.1219
H 0.6446 0.2504 -1.6885
C 4.3346 -2.1844 -0.0133
H 4.7779 -3.0830 0.4020
H 0.6954 -1.6965 2.1348
H -3.8291 1.0293 -1.0532
H 2.4703 -0.9087 -1.0137
H -2.7448 0.5441 0.9030
O -1.1993 1.5069 -2.6326
C 0.1716 -0.0015 -0.7477
C -1.7571 1.2902 -1.5786
C 2.9853 -1.9748 0.6313
C -1.1139 0.4750 -0.5092
C 0.8292 -0.7812 0.1990
H -3.1272 4.4735 1.3035
C 0.1884 -1.0920 1.4027
O 2.7118 -2.4211 1.7274
H -1.5834 -0.8509 2.5656
C -3.1689 2.8725 -0.2998
H -3.5022 2.2570 -2.2819
C -1.0956 -0.6117 1.6317
H 4.2687 -2.2728 -1.0963
C -3.1599 1.8438 -1.3358
SMILES: C#CCC(=O)c1cccc(NC(C)=O)c1

21
C10H7NO3
C 0.1214 0.5844 0.0593
C -0.6095 -1.2385 2.2959
C -1.9714 -0.8567 1.9335
N 0.0722 2.8338 -0.9218
C 1.1970 0.9834 -2.0846
H -0.4539 0.9853 0.8788
H 1.4451 1.6787 -2.8708
H 1.5299 -2.2537 -1.1198
O 0.5793 -2.8666 1.0370
H 2.1401 -0.7181 -2.9805
C 0.5104 -0.7513 -0.0010
O 0.4110 3.5596 -1.8442
C 0.1925 -1.7213 1.0916
H -4.0748 -0.2723 1.3257
O -0.5757 3.1925 0.0496
H -0.6205 -2.0569 3.0122
C -3.0881 -0.5479 1.6050
C 1.2383 -1.2137 -1.1000
H -0.0976 -0.3893 2.7539
C 1.5775 -0.3532 -2.1342
C 0.4770 1.4218 -0.9854
SMILES: C#CCC(=O)c1cccc([N+](=O)[O-])c1

24
C12H10O2
C 2.3815 -0.8142 1.5513
H 0.7782 1.4802 1.1241
C 0.9307 -0.9868 1.9886
O -0.2169 -2.2634 0.3485
C -1.4862 2.2877 -1.2589
C -0.4806 0.0690 0.0882
C 0.0387 -1.1524 0.7664
C -0.5043 2.4487 -0.2934
H 0.8311 -1.9034 2.5667
C -1.4594 -0.0963 -0.8920
H 4.0344 -1.8084 0.6386
H -4.5860 0.5845 -4.1490
O 2.9111 0.2737 1.5661
H -1.8133 -1.0913 -1.1199
H 2.4551 -2.6273 0.4180
C -0.0022 1.3449 0.3889
H -1.8837 3.1429 -1.7861
C -3.8372 0.7074 -3.4065
C 3.0870 -2.0620 1.1025
C -1.9731 1.0097 -1.5652
H 0.6436 -0.1259 2.5853
H -0.1260 3.4357 -0.0706
H 3.2627 -2.6976 1.9716
C -2.9853 0.8446 -2.5631
SMILES: C#Cc1cccc(C(=O)CC(C)=O)c1